Computed positions (Å) and forces (eV/Å, ±0.009), one bond to hydrogen stretched or pressed. Atoms in the order of the SMILES, hydrogens last

molecule                        bond     relaxed length (Å)  length (Å)  force on H, away from its neighbour (eV/Å)  energy above the relaxed shape (eV)
COc1ccc([C@@H]2OCOO2)cc1        C9–H21   1.092               1.310       -3.778                                      0.512
C=C[C@@H](C#N)O/C=C\c1ccco1     C1–H15   1.079               0.994       3.907                                       0.154
C=CC/C=C\C1CCC1                 C3–H14   1.093               1.420       -4.250                                      0.947
O=C1N[C@@H](CCO)[C@H]1c1ccncc1  C11–H24  1.083               0.996       3.834                                       0.151

# COc1ccc([C@@H]2OCOO2)cc1

atom x y z Fx Fy Fz
C1 2.587 -2.763 -1.982 -0.004 -0.002 0.027
O2 1.979 -1.517 -2.264 0.003 0.005 -0.016
C3 1.180 -0.990 -1.303 -0.005 0.008 0.003
C4 0.919 -1.596 -0.079 -0.017 0.005 0.030
C5 0.079 -0.953 0.831 0.015 -0.049 0.028
C6 -0.494 0.271 0.535 0.009 0.019 -0.032
C7 -1.350 0.958 1.544 0.072 -0.019 0.043
O8 -2.507 1.553 0.980 -0.026 0.384 0.051
C9 -2.574 2.844 1.546 1.279 1.965 -2.127
O10 -1.723 2.811 2.665 -0.093 0.063 -0.364
O11 -0.624 2.049 2.088 -0.012 -0.019 0.047
C12 -0.228 0.868 -0.700 0.024 -0.032 -0.010
C13 0.600 0.245 -1.612 -0.024 0.028 0.011
H14 3.191 -3.003 -2.849 0.007 -0.003 -0.016
H15 3.225 -2.697 -1.099 0.003 -0.002 -0.008
H16 1.838 -3.541 -1.831 -0.002 -0.005 0.002
H17 1.350 -2.550 0.178 -0.002 -0.001 -0.001
H18 -0.126 -1.425 1.784 0.006 0.013 -0.025
H19 -1.650 0.285 2.352 -0.012 0.007 -0.019
H20 -3.576 3.058 1.911 0.030 0.145 -0.143
H21 -2.161 3.732 0.676 -1.238 -2.533 2.516
H22 -0.682 1.818 -0.940 -0.013 0.026 -0.003
H23 0.814 0.690 -2.573 0.001 -0.002 0.006

# C=C[C@@H](C#N)O/C=C\c1ccco1

atom x y z Fx Fy Fz
C1 -0.628 3.701 0.396 3.302 -1.660 0.691
C2 -0.244 2.667 -0.346 0.109 -0.033 0.027
C3 1.052 1.921 -0.185 -0.025 -0.001 -0.008
C4 1.854 2.435 0.943 0.029 0.016 0.039
N5 2.460 2.843 1.839 -0.027 -0.020 -0.044
O6 0.838 0.520 -0.065 0.017 -0.012 -0.012
C7 0.148 0.133 1.052 0.022 0.064 0.021
C8 -0.415 -1.074 1.134 -0.018 -0.065 -0.025
C9 -0.417 -2.075 0.096 -0.002 0.013 0.026
C10 0.134 -2.179 -1.149 0.006 0.003 -0.001
C11 -0.261 -3.453 -1.659 0.010 -0.010 -0.011
C12 -1.018 -4.028 -0.693 -0.014 -0.012 -0.005
O13 -1.127 -3.208 0.382 0.000 0.004 0.016
H14 -0.012 4.087 1.197 0.039 -0.055 -0.026
H15 -1.498 4.150 0.225 -3.422 1.761 -0.671
H16 -0.868 2.283 -1.143 -0.014 -0.001 -0.008
H17 1.652 2.023 -1.088 0.000 -0.006 0.004
H18 0.122 0.840 1.872 -0.009 -0.006 -0.008
H19 -0.907 -1.332 2.059 -0.003 0.005 0.003
H20 0.751 -1.438 -1.623 -0.001 0.001 -0.005
H21 -0.012 -3.884 -2.612 -0.001 0.005 -0.003
H22 -1.528 -4.971 -0.618 0.005 0.005 -0.001

# C=CC/C=C\C1CCC1

atom x y z Fx Fy Fz
C1 0.834 -1.147 -2.466 -0.074 -0.071 0.067
C2 1.793 -0.289 -2.123 0.057 0.412 0.186
C3 2.252 0.005 -0.718 -0.841 3.054 0.584
C4 1.680 -0.902 0.333 -0.092 0.357 -0.042
C5 0.503 -0.733 0.943 -0.078 -0.003 -0.003
C6 -0.475 0.356 0.686 0.022 -0.008 0.006
C7 -1.099 1.102 1.892 -0.002 0.004 0.013
C8 -2.439 1.133 1.127 -0.009 0.005 0.009
C9 -1.918 -0.046 0.280 -0.005 -0.019 -0.021
H10 0.305 -1.726 -1.721 -0.014 0.021 -0.018
H11 0.562 -1.287 -3.502 0.031 -0.015 0.000
H12 2.297 0.273 -2.903 0.007 -0.021 0.033
H13 3.341 -0.058 -0.693 -0.066 0.323 0.068
H14 1.943 1.360 -0.426 1.005 -4.032 -0.898
H15 2.268 -1.775 0.588 0.071 0.024 -0.020
H16 0.199 -1.469 1.682 0.005 0.000 0.002
H17 -0.089 1.075 -0.037 -0.007 -0.025 0.021
H18 -1.158 0.440 2.756 0.002 -0.002 0.010
H19 -0.648 2.045 2.195 0.000 -0.009 -0.006
H20 -2.530 2.038 0.528 0.002 0.000 -0.002
H21 -3.355 0.990 1.695 -0.003 -0.001 0.000
H22 -2.152 -0.073 -0.782 0.002 0.002 -0.002
H23 -2.186 -1.003 0.730 -0.011 -0.001 0.010

# O=C1N[C@@H](CCO)[C@H]1c1ccncc1

atom x y z Fx Fy Fz
O1 0.112 1.895 -2.707 -0.004 0.003 -0.028
C2 0.305 1.677 -1.540 0.001 0.004 0.039
N3 -0.128 2.276 -0.394 -0.011 0.006 -0.006
C4 0.447 1.289 0.521 0.012 -0.001 0.005
C5 -0.562 0.465 1.294 0.022 -0.014 0.004
C6 -1.187 1.246 2.429 -0.031 0.028 0.008
O7 -1.832 2.392 1.877 0.009 -0.013 0.010
C8 1.099 0.624 -0.740 0.030 -0.019 -0.013
C9 0.808 -0.819 -0.999 -0.008 0.015 0.011
C10 -0.202 -1.235 -1.860 0.055 0.008 0.037
C11 -0.442 -2.597 -2.009 2.623 1.245 2.246
N12 0.239 -3.551 -1.370 0.076 -0.032 0.065
C13 1.213 -3.143 -0.552 -0.001 -0.020 -0.007
C14 1.534 -1.810 -0.340 0.007 0.022 0.006
H15 -0.862 2.944 -0.223 -0.002 0.005 0.003
H16 1.179 1.729 1.201 -0.003 -0.005 -0.002
H17 -1.340 0.109 0.618 -0.001 -0.009 -0.006
H18 -0.064 -0.413 1.713 -0.004 0.010 -0.006
H19 -0.413 1.554 3.138 -0.004 -0.002 -0.004
H20 -1.909 0.620 2.958 0.007 0.001 -0.003
H21 -2.276 2.862 2.584 0.002 0.004 -0.003
H22 2.172 0.813 -0.784 -0.016 0.000 0.003
H23 -0.779 -0.515 -2.423 0.002 -0.010 0.003
H24 -1.161 -2.911 -2.623 -2.762 -1.220 -2.363
H25 1.765 -3.924 -0.045 0.007 -0.004 0.008
H26 2.341 -1.549 0.333 -0.006 -0.002 -0.007